# Bonds broken and formed, computed (gas phase, 298.15 K, bond dissociation enthalpies in kcal/mol, ±0.5 kcal/mol)

CCCCC(C)S(C)(=O)=O + N → CCN + CCC(C)S(C)(=O)=O: ΔH 9.3 kcal/mol
  broken: C-C in CCCCC(C)S(C)(=O)=O 88.7, N-H in N 107.2
  formed: C-N in CCN 85.1, C-H in CCC(C)S(C)(=O)=O 101.5